Computed geometry (gas phase, Å, at the energy minimum)

37
C15H15BrFN3OS
H 3.7354 -1.5967 1.2971
H 0.9897 2.5136 1.1139
C -0.5470 0.2474 1.4717
H 3.4307 2.6355 0.8035
C -0.6739 0.0960 -2.2221
H -1.2550 2.2765 1.2531
H -0.5584 -1.2392 -0.0086
S 0.1624 -0.3512 -4.4031
H -2.7584 -1.1563 1.1661
C 1.7447 -0.7846 1.4057
C -2.5736 -0.7241 0.1866
C 5.1935 0.6204 0.8538
C -2.9328 -1.7516 -0.8809
C 0.9600 0.3738 1.3527
C 1.5756 1.6056 1.1428
H -2.2364 -2.5880 -0.7709
N 0.3583 0.4173 -2.9784
C 3.7277 0.5246 1.0279
N -0.7997 0.6323 -0.9448
C 2.9550 1.6779 0.9736
C -1.2116 1.4953 2.0095
O 5.9462 -0.3241 0.9078
H -3.2754 -2.0514 -2.9773
N -1.2318 -1.1241 -4.0767
H -0.6582 1.8560 2.8743
H 5.5760 1.6391 0.6649
H -2.2294 1.2659 2.3080
H -3.9293 -2.1325 -0.6588
C -1.6068 -0.7922 -2.8542
H -3.6384 -0.4317 -2.4098
H 1.2709 -1.7386 1.5874
F -0.7984 -0.7786 2.3946
C -1.1051 -0.2945 0.1341
C -2.9267 -1.2554 -2.3222
C 3.1174 -0.7111 1.2506
Br -3.8280 0.7734 0.0746
H 0.0308 1.1750 -0.7467

Structure: C[C@](F)(c1ccc(C=O)cc1)[C@@H]1Nc2nsnc2CC[C@@H]1Br

31
C10H14FN3OS2
H 3.0376 0.0700 -0.6511
H 2.5889 0.8114 0.8991
H -2.4322 -2.6946 -2.0602
C 0.9212 -1.4407 1.3966
F 0.7423 0.5418 -1.8152
C 0.9267 0.4193 -0.4250
H 1.4157 -1.5717 -0.6991
H -0.1432 2.7220 -1.5071
S -1.2257 -2.6640 0.9305
C -0.7005 -1.6622 -0.5171
N -1.4039 3.3784 1.5418
H -1.5717 0.1481 -1.8557
C 0.0452 1.4612 0.2352
N -0.2217 1.3060 1.5327
H 1.5220 -2.3482 1.4207
O -1.7052 -3.3239 -1.9890
H 2.5728 1.7799 -0.5770
S -2.0930 -0.5131 -0.8099
H -1.4673 4.4265 -0.2299
H -1.1662 2.1346 3.1601
C 0.6680 -1.0533 -0.0918
H 1.4343 -0.6597 1.9493
H 0.2454 -3.3015 -1.5161
C -0.3697 2.5913 -0.4609
H -0.8283 -0.8586 2.2196
C -1.1034 3.5265 0.2481
C 2.3799 0.7900 -0.1675
C -0.5420 -2.5782 -1.7287
H -0.2421 -1.9735 -2.5919
N -0.3450 -1.7350 2.0485
C -0.9389 2.2712 2.1111

Structure: C[C@](F)(c1ccncn1)[C@H]1CNS[C@]1(S)CO

31
C10H14FN3OS2
S 1.0469 -2.0253 -1.0973
N -0.5376 1.0294 1.8171
F -1.6937 -1.2614 -0.6636
H -1.4218 -0.0924 -2.8124
C -1.2936 0.0034 -0.2268
H -3.3114 0.5092 0.2810
C -0.1496 0.5047 -1.1188
H 0.4645 -0.8503 -3.6493
C 2.0987 0.2430 0.1037
H -1.0749 -2.2571 1.3922
O 3.4132 -0.2208 -0.1660
H -2.8436 0.9817 -1.3586
C -0.5748 0.5632 -2.6172
H -0.3086 -2.2066 3.7864
C -0.8148 -1.3346 1.8845
H 0.0470 1.5227 -0.7769
C -2.5050 0.9147 -0.3276
H -2.2502 1.9052 0.0405
H 2.3685 -2.2289 -1.1567
C -0.1436 0.9408 3.0861
N 0.5370 0.1473 -3.4780
C 1.2238 -0.2040 -1.0557
H -0.8584 1.5832 -2.8709
N -0.0413 -0.1655 3.8204
C -0.3860 -1.2985 3.2030
H 3.9696 -0.0152 0.5865
H 1.7278 -0.1728 1.0414
H 0.1256 1.8697 3.5714
S 1.9796 0.3988 -2.6145
C -0.8678 -0.1191 1.2178
H 2.0747 1.3356 0.1580

Structure: C[C@](F)(c1ccncn1)[C@@H]1CNS[C@@]1(S)CO